Bond dissociation enthalpy by substituent (calculated, gas phase, 298.15 K, ±0.6 kcal/mol)

substituent: molecule, product, bond dissociation enthalpy (kcal/mol)
dimethylamino: CN(C)c1cc2ccc(C(F)(F)F)cc2o1, CN(C)c1cc2ccc(C(F)(F)F)[c]c2o1 + [H], 116.3
amino: Nc1cc2ccc(C(F)(F)F)cc2o1, Nc1cc2ccc(C(F)(F)F)[c]c2o1 + [H], 116.4
isopropyl: CC(C)c1cc2ccc(C(F)(F)F)cc2o1, CC(C)c1cc2ccc(C(F)(F)F)[c]c2o1 + [H], 116.4
acetamido: CC(=O)Nc1cc2ccc(C(F)(F)F)cc2o1, CC(=O)Nc1cc2ccc(C(F)(F)F)[c]c2o1 + [H], 116.4
aminomethyl: NCc1cc2ccc(C(F)(F)F)cc2o1, NCc1cc2ccc(C(F)(F)F)[c]c2o1 + [H], 116.5
methyl: Cc1cc2ccc(C(F)(F)F)cc2o1, Cc1cc2ccc(C(F)(F)F)[c]c2o1 + [H], 116.5
cyclopropyl: FC(F)(F)c1ccc2cc(C3CC3)oc2c1, FC(F)(F)c1[c]c2oc(C3CC3)cc2cc1 + [H], 116.5
tert-butyl: CC(C)(C)c1cc2ccc(C(F)(F)F)cc2o1, CC(C)(C)c1cc2ccc(C(F)(F)F)[c]c2o1 + [H], 116.5
ethyl: CCc1cc2ccc(C(F)(F)F)cc2o1, CCc1cc2ccc(C(F)(F)F)[c]c2o1 + [H], 116.5
hydroxy: Oc1cc2ccc(C(F)(F)F)cc2o1, Oc1cc2ccc(C(F)(F)F)[c]c2o1 + [H], 116.6
vinyl: C=Cc1cc2ccc(C(F)(F)F)cc2o1, C=Cc1cc2ccc(C(F)(F)F)[c]c2o1 + [H], 116.6
H: FC(F)(F)c1ccc2ccoc2c1, FC(F)(F)c1[c]c2occc2cc1 + [H], 116.6
hydroxymethyl: OCc1cc2ccc(C(F)(F)F)cc2o1, OCc1cc2ccc(C(F)(F)F)[c]c2o1 + [H], 116.6
methoxy: COc1cc2ccc(C(F)(F)F)cc2o1, COc1cc2ccc(C(F)(F)F)[c]c2o1 + [H], 116.6
carbamoyl: NC(=O)c1cc2ccc(C(F)(F)F)cc2o1, NC(=O)c1cc2ccc(C(F)(F)F)[c]c2o1 + [H], 116.7
acetoxy: CC(=O)Oc1cc2ccc(C(F)(F)F)cc2o1, CC(=O)Oc1cc2ccc(C(F)(F)F)[c]c2o1 + [H], 116.7
methylthio: CSc1cc2ccc(C(F)(F)F)cc2o1, CSc1cc2ccc(C(F)(F)F)[c]c2o1 + [H], 116.7
acetyl: CC(=O)c1cc2ccc(C(F)(F)F)cc2o1, CC(=O)c1cc2ccc(C(F)(F)F)[c]c2o1 + [H], 116.8
methoxycarbonyl: COC(=O)c1cc2ccc(C(F)(F)F)cc2o1, COC(=O)c1cc2ccc(C(F)(F)F)[c]c2o1 + [H], 116.9
ethynyl: C#Cc1cc2ccc(C(F)(F)F)cc2o1, C#Cc1cc2ccc(C(F)(F)F)[c]c2o1 + [H], 116.9
chloro: FC(F)(F)c1ccc2cc(Cl)oc2c1, FC(F)(F)c1[c]c2oc(Cl)cc2cc1 + [H], 116.9
bromo: FC(F)(F)c1ccc2cc(Br)oc2c1, FC(F)(F)c1[c]c2oc(Br)cc2cc1 + [H], 116.9
fluoro: Fc1cc2ccc(C(F)(F)F)cc2o1, Fc1cc2ccc(C(F)(F)F)[c]c2o1 + [H], 116.9
carboxy: O=C(O)c1cc2ccc(C(F)(F)F)cc2o1, O=C(O)c1cc2ccc(C(F)(F)F)[c]c2o1 + [H], 117.0
formyl: O=Cc1cc2ccc(C(F)(F)F)cc2o1, O=Cc1cc2ccc(C(F)(F)F)[c]c2o1 + [H], 117.0
trifluoromethyl: FC(F)(F)c1ccc2cc(C(F)(F)F)oc2c1, FC(F)(F)c1[c]c2oc(C(F)(F)F)cc2cc1 + [H], 117.1
methylsulfonyl: CS(=O)(=O)c1cc2ccc(C(F)(F)F)cc2o1, CS(=O)(=O)c1cc2ccc(C(F)(F)F)[c]c2o1 + [H], 117.2
cyano: N#Cc1cc2ccc(C(F)(F)F)cc2o1, N#Cc1cc2ccc(C(F)(F)F)[c]c2o1 + [H], 117.3
nitro: O=[N+]([O-])c1cc2ccc(C(F)(F)F)cc2o1, O=[N+]([O-])c1cc2ccc(C(F)(F)F)[c]c2o1 + [H], 117.5